**Computed binding of pairs of molecules (gas phase, best geometry found, against the relaxed molecules far apart, machine-learned potential, ±0.1 kcal/mol)**

| pair | interaction energy (kcal/mol) | closest contact |
| --- | --- | --- |
| N#CCOC=O with COC (dimethyl ether) | -5.8 | H···H 2.62 Å |
| CC(C)=O (acetone) with CC(C)(C)C (neopentane) | -2.5 | H···H 2.59 Å |
| CC(O)(O)S with COC=O (methyl formate) | -6.6 | H···O 1.89 Å |